# Proton affinities, computed (isolated molecules, 298.15 K, machine-learned potential, ±0.02 eV)

## CCCC(C(=O)NCC=O)C1CC1

| ion formed | atom | proton affinity (eV) |
| --- | --- | --- |
| CCCC(C(=[OH+])NCC=O)C1CC1 | O | 9.499 |

## CCCC(C(=O)NCS(C)(=O)=O)c1ccccc1

| ion formed | atom | proton affinity (eV) |
| --- | --- | --- |
| CCCC(C(=[OH+])NCS(C)(=O)=O)c1ccccc1 | O | 9.332 |

## CCCC(Cc1ccccc1)C(=O)NCF

| ion formed | atom | proton affinity (eV) |
| --- | --- | --- |
| CCCC(Cc1ccccc1)C(=[OH+])NCF | O | 9.253 |

## CCCC(Cl)C(=O)NCC(=O)OC

| ion formed | atom | proton affinity (eV) |
| --- | --- | --- |
| CCCC(Cl)C(=[OH+])NCC(=O)OC | O | 9.320 |

## CCCC(OC(C)=O)C(=O)NCOC(C)=O

| ion formed | atom | proton affinity (eV) |
| --- | --- | --- |
| CCCC(OC(C)=O)C(=[OH+])NCOC(C)=O | O | 9.548 |
| CCCC(OC(C)=O)C(=O)NCOC(C)=[OH+] | O | 8.884 |

## CCCC(OC(C)=O)C(=O)NCS

| ion formed | atom | proton affinity (eV) |
| --- | --- | --- |
| CCCC(OC(C)=O)C(=[OH+])NCS | O | 9.343 |

## CCCC(SC)C(=O)NCSC

| ion formed | atom | proton affinity (eV) |
| --- | --- | --- |
| CCCC(SC)C(=[OH+])NCSC | O | 9.328 |
| CCCC(SC)C(=O)NC[SH+]C | S | 8.736 |

## CCCNC(=O)C(C#N)CNC(C)=O

| ion formed | atom | proton affinity (eV) |
| --- | --- | --- |
| CCCNC(=[OH+])C(C#N)CNC(C)=O | O | 9.660 |
| CCCNC(=O)C(C#N)CNC(C)=[OH+] | O | 9.626 |
| CCCNC(=O)C(C#[NH+])CNC(C)=O | N | 8.469 |

## CCCNC(=O)C(CC)C(C)C

| ion formed | atom | proton affinity (eV) |
| --- | --- | --- |
| CCCNC(=[OH+])C(CC)C(C)C | O | 9.552 |

## CCCNC(=O)C(CN)CC(N)=O

| ion formed | atom | proton affinity (eV) |
| --- | --- | --- |
| CCCNC(=O)C(C[NH3+])CC(N)=O | N | 10.368 |
| CCCNC(=[OH+])C(CN)CC(N)=O | O | 10.074 |

## CCCNC(=O)C(S)CCN

| ion formed | atom | proton affinity (eV) |
| --- | --- | --- |
| CCCNC(=O)C(S)CC[NH3+] | N | 10.279 |

## CCNC(=O)C(C)CC

| ion formed | atom | proton affinity (eV) |
| --- | --- | --- |
| CCNC(=[OH+])C(C)CC | O | 9.474 |